Proton affinity by substituent (computed, gas phase, 298.15 K, ±0.5 kcal/mol)

substituent	molecule	product	proton affinity (kcal/mol)
acetoxy	CC(=O)OCNCOC(C)=O	CC(=O)OC[NH2+]COC(C)=O	216.6
carbamoyl	CC(=O)OCNCC(N)=O	CC(=O)OC[NH2+]CC(N)=O	221.9
ethyl	CCCNCOC(C)=O	CCC[NH2+]COC(C)=O	222.3
tert-butyl	CC(=O)OCNCC(C)(C)C	CC(=O)OC[NH2+]CC(C)(C)C	224.1
hydroxymethyl	CC(=O)OCNCCO	CC(=O)OC[NH2+]CCO	224.8